**Vibrations of C=C(CO/C=C\C(N)=O)c1ccc(C)cc1, C13H15NO2, computed (isolated molecules, harmonic)**

Harmonic vibrations (cm^-1): 13, 14, 30, 46, 50, 91, 102, 140, 194, 216, 291, 312, 339, 349, 361, 376, 407, 412, 467, 486, 508, 540, 599, 635, 651, 681, 714, 739, 747, 757, 822, 832, 843, 853, 868, 933, 956, 959, 965, 986, 989, 1010, 1038, 1048, 1064, 1106, 1134, 1137, 1146, 1206, 1244, 1248, 1304, 1312, 1338, 1351, 1367, 1386, 1418, 1435, 1448, 1459, 1497, 1500, 1504, 1555, 1612, 1618, 1662, 1686, 1690, 1745, 3040, 3042, 3107, 3114, 3130, 3146, 3147, 3171, 3175, 3188, 3194, 3224, 3238, 3585, 3726
Zero-point energy: 159.8 kcal/mol
Entropy at 298.15 K (vibrations below 60 cm^-1 counted as 60): 535.0 J/(mol K)
Rotational constants (GHz): 0.625, 0.450, 0.315